Reaction energies, calculated (isolated molecules, 298.15 K, machine-learned potential, ±0.7 kcal/mol)

reaction: type, heat of reaction (kcal/mol), Gibbs energy of reaction (kcal/mol)
COC(=O)c1cc(C(N)=O)on1 + methane (C) -> COC(=O)c1cc(C)on1 + formamide (NC=O): exchange of groups with methane, 4.5, 2.0
COC(=O)c1cc(C(N)=O)on1 + nitric acid (O[N+](=O)[O-]) -> COC(=O)c1noc(C(N)=O)c1[N+](=O)[O-] + water (O): nitration of the aromatic ring with nitric acid, -15.5, -13.5
COC(=O)c1cc(C)no1 + methane (C) -> methyl formate (COC=O) + Cc1cc(C)on1: exchange of groups with methane, 2.5, 0.4
COC(=O)c1cc(C)no1 + nitric acid (O[N+](=O)[O-]) -> COC(=O)c1onc(C)c1[N+](=O)[O-] + water (O): nitration of the aromatic ring with nitric acid, -20.2, -18.5
COC(=O)c1cc(C2CC2)no1 + chlorine (ClCl) -> COC(=O)c1onc(C2CC2)c1Cl + hydrogen chloride (Cl): chlorination of the aromatic ring, -23.1, -22.2
COC(=O)c1cc(C2CC2)no1 + hydrogen ([H][H]) -> COC(=O)c1cc(C(C)C)no1: opening of the three-membered ring with hydrogen, -37.2, -29.4
COC(=O)c1cc(C=O)no1 + hydroxylamine (NO) -> COC(=O)c1cc(C=NO)no1 + water (O): oxime formation, -15.3, -13.8
COC(=O)c1cc(C=O)no1 + chlorine (ClCl) -> O=Cc1cc(C(=O)OCCl)on1 + hydrogen chloride (Cl): chlorination of a saturated carbon, -27.0, -26.1